Computed vibrations (gas phase, harmonic)

Nc1ccc(COCOCF)cc1, C9H12FNO2

Harmonic vibrations (cm^-1): 18, 34, 42, 68, 117, 154, 206, 282, 287, 314, 374, 403, 416, 424, 501, 572, 577, 613, 627, 651, 725, 795, 832, 836, 862, 939, 955, 965, 976, 1005, 1026, 1034, 1090, 1102, 1143, 1152, 1193, 1197, 1227, 1247, 1287, 1307, 1311, 1342, 1351, 1358, 1399, 1431, 1457, 1474, 1507, 1526, 1538, 1561, 1636, 1658, 1676, 3047, 3069, 3074, 3109, 3138, 3153, 3168, 3171, 3184, 3188, 3570, 3673
Zero-point energy: 540.4 kJ/mol
Entropy at 298.15 K (vibrations below 60 cm^-1 counted as 60): 468.9 J/(mol K)
Rotational constants (GHz): 2.220, 0.314, 0.303

Nc1ccc(COCOCc2ccccc2)cc1, C15H17NO2

Harmonic vibrations (cm^-1): 12, 16, 20, 31, 37, 93, 113, 159, 228, 244, 281, 314, 332, 362, 399, 408, 410, 417, 438, 486, 498, 585, 607, 621, 628, 628, 651, 710, 732, 760, 785, 832, 834, 846, 858, 862, 925, 936, 950, 961, 974, 990, 991, 1007, 1016, 1020, 1035, 1049, 1082, 1100, 1106, 1137, 1143, 1173, 1192, 1197, 1197, 1239, 1245, 1279, 1290, 1305, 1332, 1341, 1350, 1357, 1362, 1396, 1400, 1439, 1473, 1488, 1504, 1505, 1519, 1533, 1560, 1635, 1635, 1654, 1657, 1675, 3043, 3046, 3049, 3104, 3106, 3107, 3167, 3168, 3174, 3176, 3183, 3186, 3187, 3196, 3207, 3566, 3669
Zero-point energy: 771.1 kJ/mol
Entropy at 298.15 K (vibrations below 60 cm^-1 counted as 60): 540.2 J/(mol K)
Rotational constants (GHz): 1.216, 0.149, 0.148

O=C(O)CCOCOCC(F)F, C6H10F2O4

Harmonic vibrations (cm^-1): 34, 45, 48, 59, 88, 130, 184, 214, 250, 282, 327, 381, 426, 492, 531, 535, 576, 613, 663, 677, 830, 862, 935, 1007, 1013, 1041, 1080, 1111, 1132, 1141, 1163, 1182, 1185, 1205, 1254, 1275, 1288, 1328, 1331, 1366, 1405, 1419, 1434, 1449, 1462, 1473, 1504, 1517, 1521, 1814, 3027, 3033, 3039, 3064, 3094, 3099, 3112, 3126, 3143, 3764
Zero-point energy: 453.3 kJ/mol
Entropy at 298.15 K (vibrations below 60 cm^-1 counted as 60): 472.8 J/(mol K)
Rotational constants (GHz): 1.225, 0.569, 0.427